A distorted molecule, calculated positions (Å) and forces (kJ/mol/Å, ±0.9). Atoms in the order of the SMILES, hydrogens last

**CC(=O)Nc1ncccc1-c1ccc(N)cc1**

Energy above the relaxed shape: 27.4 kJ/mol

atom	x (Å)	y (Å)	z (Å)	Fx (kJ/mol/Å)	Fy (kJ/mol/Å)	Fz (kJ/mol/Å)
C1	3.338	-1.901	-1.608	1.9	1.2	3.2
C2	2.150	-1.050	-1.942	0.3	0.3	-2.7
O3	1.916	-0.679	-3.076	0.4	-0.3	0.7
N4	1.275	-0.658	-0.941	-1.8	0.3	1.8
C5	1.230	-0.900	0.428	1.1	0.2	-0.7
N6	2.177	-1.642	0.986	2.4	-2.0	3.4
C7	2.105	-1.861	2.305	-2.8	3.0	-2.5
C8	1.103	-1.360	3.113	3.0	-1.3	2.3
C9	0.115	-0.580	2.515	0.1	0.2	-4.7
C10	0.158	-0.331	1.154	-7.3	-15.4	4.4
C11	-0.877	0.494	0.481	91.5	123.6	16.0
C12	-0.609	1.896	0.299	-566.8	-275.6	-215.7
C13	-1.641	2.631	-0.370	148.3	-12.2	74.7
C14	-2.826	2.051	-0.829	27.0	-16.7	16.5
N15	-3.814	2.832	-1.422	-1.3	6.8	-0.6
C16	-3.026	0.685	-0.622	-3.2	2.2	-1.0
C17	-2.063	-0.080	0.022	11.2	32.0	-1.3
H18	3.025	-2.837	-1.153	-0.4	-0.4	0.2
H19	3.974	-1.404	-0.879	-1.4	-0.8	-1.0
H20	3.875	-2.080	-2.532	0.3	-0.2	-1.8
H21	0.523	-0.091	-1.304	0.3	0.1	-0.4
H22	2.897	-2.470	2.719	1.3	-1.5	0.7
H23	1.093	-1.567	4.173	0.2	-0.3	-0.6
H24	-0.692	-0.161	3.099	-0.2	-0.3	0.7
H25	0.233	2.325	0.615	302.2	153.4	113.1
H26	-1.472	3.690	-0.516	-12.8	5.4	-7.3
H27	-3.478	3.676	-1.856	0.1	-1.2	0.5
H28	-4.438	2.329	-2.029	1.3	-0.8	-0.2
H29	-3.941	0.221	-0.968	0.4	-0.1	0.2
H30	-2.233	-1.138	0.166	4.6	0.1	1.9

Bond to hydrogen, length, relaxed length, force on H away from its neighbour:
C1–H18 1.087 1.087 0.5
C1–H19 1.088 1.088 -1.9
C1–H20 1.084 1.084 1.7
N4–H21 1.009 1.009 0.0
C7–H22 1.081 1.081 2.1
C8–H23 1.080 1.080 -0.5
C9–H24 1.081 1.081 0.4
C12–H25 0.996 1.082 357.3
C13–H26 1.082 1.082 4.3
N15–H27 1.007 1.007 -1.2
N15–H28 1.005 1.005 -0.3
C16–H29 1.083 1.083 -0.4
C17–H30 1.081 1.081 -0.6